Distorted molecules: calculated positions (Å) and forces (eV/Å, ±0.009); atoms in the order of the SMILES, hydrogens last

## CC(C)C(=O)Cc1ccco1

Energy above the relaxed shape: 0.39 eV

atom  x (Å)  y (Å)  z (Å)  Fx (eV/Å)  Fy (eV/Å)  Fz (eV/Å)
C1    -1.09  -0.42  1.72   1.30       -1.01      -0.60
C2    -1.03  0.62   0.62   -1.94      0.21       -1.08
C3    -2.06  1.75   0.89   1.09       0.32       -1.08
C4    -1.33  -0.02  -0.77  -2.27      0.16       1.50
O5    -2.41  0.17   -1.32  1.11       0.01       0.08
C6    -0.40  -1.06  -1.24  0.81       0.60       -2.30
C7    1.02   -0.69  -1.03  0.71       -2.98      1.86
C8    2.03   -1.29  -0.29  -0.55      0.59       -0.79
C9    3.18   -0.46  -0.51  -0.75      -0.07      0.41
C10   2.75   0.55   -1.28  1.69       1.22       -0.63
O11   1.47   0.38   -1.63  -0.47      1.89       -1.13
H12   -2.06  -0.87  1.79   -0.60      -0.19      -0.01
H13   -0.35  -1.24  1.55   -0.59      0.62       0.10
H14   -0.85  0.03   2.65   0.08       0.31       0.63
H15   -0.06  1.02   0.53   1.29       0.57       0.21
H16   -1.77  2.26   1.79   -0.06      0.14       0.45
H17   -3.05  1.36   0.96   -0.41      -0.19      0.10
H18   -2.04  2.49   0.07   -0.05      -0.56      0.51
H19   -0.59  -1.20  -2.33  0.11       0.02       0.73
H20   -0.57  -2.00  -0.78  -0.33      -0.77      0.64
H21   1.99   -2.18  0.30   -0.20      -0.04      -0.03
H22   4.14   -0.55  -0.07  0.53       -0.13      0.15
H23   3.26   1.44   -1.69  -0.50      -0.73      0.27

## CCOCCC(C)=O

Energy above the relaxed shape: 1.38 eV

atom  x (Å)  y (Å)  z (Å)  Fx (eV/Å)  Fy (eV/Å)  Fz (eV/Å)
C1    -1.34  0.96   -2.39  -0.01      -0.01      0.00
C2    -1.38  1.22   -0.90  0.00       0.03       0.01
O3    -0.65  0.19   -0.25  0.01       -0.05      0.05
C4    -0.63  0.36   1.15   -0.06      0.14       -0.06
C5    0.24   -0.73  1.73   0.66       0.52       0.10
C6    1.66   -0.57  1.19   3.98       5.52       2.03
C7    2.14   -1.61  0.22   0.31       0.68       0.33
O8    2.47   0.56   1.60   -4.91      -6.79      -2.44
H9    -0.31  0.96   -2.74  0.01       0.00       -0.01
H10   -1.78  0.00   -2.62  0.00       0.00       0.00
H11   -1.88  1.74   -2.92  0.00       0.00       0.00
H12   -0.93  2.19   -0.66  0.00       -0.01      -0.01
H13   -2.41  1.22   -0.54  -0.01      0.00       0.00
H14   -1.65  0.30   1.55   0.01       -0.03      0.01
H15   -0.22  1.34   1.41   0.01       -0.04      0.00
H16   -0.17  -1.70  1.48   0.12       -0.03      -0.06
H17   0.28   -0.62  2.82   -0.04      0.01       0.00
H18   3.14   -1.38  -0.12  0.00       -0.03      -0.02
H19   2.11   -2.59  0.69   -0.02      0.02       0.07
H20   1.45   -1.63  -0.63  -0.05      0.06       0.01

## C=C(C)CC(=O)O/N=C/C1CC1

Energy above the relaxed shape: 1.91 eV

atom  x (Å)  y (Å)  z (Å)  Fx (eV/Å)  Fy (eV/Å)  Fz (eV/Å)
C1    2.50   3.21   0.89   -1.82      -3.80      0.44
C2    2.06   2.04   1.51   -0.82      1.61       -6.04
C3    2.48   1.65   2.79   -0.99      -2.56      1.90
C4    1.02   1.06   0.65   2.90       3.14       1.63
C5    1.70   -0.22  0.33   -0.03      -0.91      -0.03
O6    2.84   -0.49  0.58   -0.89      -0.27      -0.50
O7    0.86   -1.18  -0.26  0.81       0.81       0.29
N8    -0.45  -0.67  -0.51  1.82       2.35       1.70
C9    -1.10  -1.53  -1.07  -2.54      -4.08      -2.53
C10   -2.54  -1.45  -1.47  2.50       6.91       3.55
C11   -3.05  -1.95  -2.68  1.47       -3.48      -2.04
C12   -3.46  -2.51  -1.28  -0.74      0.80       -2.33
H13   3.22   3.83   1.29   1.27       1.18       1.23
H14   2.27   3.41   -0.13  -0.49      0.12       -0.59
H15   3.13   2.34   3.18   1.23       1.68       1.32
H16   1.59   1.48   3.39   -0.04      0.43       0.56
H17   2.96   0.68   2.86   0.25       -0.24      -0.56
H18   0.72   1.61   -0.24  -0.21      -0.25      0.19
H19   0.24   0.93   1.35   -1.27      -0.44      0.20
H20   -0.65  -2.50  -1.34  0.23       0.09       0.19
H21   -2.89  -0.38  -1.15  0.31       -1.93      -0.61
H22   -3.74  -1.41  -3.26  -0.69      0.60       -0.51
H23   -2.28  -2.59  -3.29  -1.89      1.10       1.16
H24   -4.41  -2.31  -0.93  -1.51      0.31       0.56
H25   -3.07  -3.42  -1.10  1.13       -3.17      0.81

## CC(C)[SiH2]OCc1ccco1

Energy above the relaxed shape: 1.52 eV

atom  x (Å)  y (Å)  z (Å)  Fx (eV/Å)  Fy (eV/Å)  Fz (eV/Å)
C1    -1.65  -0.78  1.44   3.18       -0.05      -0.08
C2    -0.38  0.10   1.36   2.84       -2.55      -0.04
C3    -0.12  0.80   2.65   2.95       1.84       -0.35
Si4   1.26   -1.07  1.06   -2.65      1.69       -1.32
O5    1.02   -1.96  -0.32  0.73       0.59       -1.28
C6    1.26   -1.40  -1.68  -2.69      -3.80      0.80
C7    0.51   -0.22  -1.95  -3.29      0.37       0.81
C8    0.82   1.05   -2.07  2.89       2.07       -0.55
C9    -0.34  1.81   -2.25  1.02       4.61       -0.13
C10   -1.35  1.02   -2.08  -3.70      -2.76      -0.35
O11   -0.91  -0.28  -1.91  0.76       -0.02      -0.27
H12   -1.56  -1.50  2.26   -0.07      0.07       -0.34
H13   -2.35  -0.08  1.64   -2.86      1.46       0.52
H14   -1.75  -1.23  0.48   -0.61      -0.73      -0.69
H15   -0.27  0.80   0.55   -0.79      0.10       -0.44
H16   0.08   0.14   3.45   -0.39      -0.58      0.99
H17   -0.85  1.54   2.85   -1.32      0.61       0.73
H18   0.84   1.46   2.62   -1.32      -1.11      -0.25
H19   2.39   -0.18  0.88   0.52       0.12       0.13
H20   1.36   -2.04  2.09   0.29       -0.72      0.96
H21   2.26   -1.25  -1.87  2.13       0.30       -0.15
H22   0.86   -2.21  -2.37  0.73       0.83       0.85
H23   1.85   1.45   -2.04  -0.56      -0.27      -0.16
H24   -0.42  2.94   -2.40  0.26       -1.83      0.20
H25   -2.48  1.14   -2.19  1.95       -0.25      0.39